Conformers of CC(=O)C1=C[C@@H](N(C)C)C1, computed (gas phase, atoms numbered as in the SMILES, hydrogens last, machine-learned potential, ±0.4 kJ/mol)

conformer: shape | relative energy (kJ/mol)
1: C1-C2-C4-C5 -3°; C5-C6-N7-C8 171° | 0.0
2: C1-C2-C4-C5 -2°; C5-C6-N7-C8 176° | 1.5
3: C1-C2-C4-C5 -4°; C5-C6-N7-C8 -83° | 3.8
4: C1-C2-C4-C5 -178°; C5-C6-N7-C8 -66° | 6.0
5: C1-C2-C4-C5 177°; C5-C6-N7-C8 -83° | 9.7